Bond strengths (calculated, gas phase, 298.15 K, from a machine-learned potential, ±0.03 eV)

**CC(=O)c1cncc(-c2ccccc2)c1**

bond: radicals formed | bond dissociation enthalpy (eV)
- C-C: [CH3] + O=[C]c1cncc(-c2ccccc2)c1 | 3.717
- C-C: C[C]=O + [c]1cncc(-c2ccccc2)c1 | 4.246
- C-C: CC(=O)c1c[c]cnc1 + [c]1ccccc1 | 5.143
- C-H: [CH2]C(=O)c1cncc(-c2ccccc2)c1 + [H] | 4.187
- C-H: CC(=O)c1[c]ncc(-c2ccccc2)c1 + [H] | 4.619
- C-H: CC(=O)c1cn[c]c(-c2ccccc2)c1 + [H] | 4.631
- C-H: CC(=O)c1cncc(-c2[c]cccc2)c1 + [H] | 4.878
- C-H: CC(=O)c1cncc(-c2c[c]ccc2)c1 + [H] | 4.892
- C-H: CC(=O)c1cncc(-c2cc[c]cc2)c1 + [H] | 4.903
- C-H: CC(=O)c1[c]c(-c2ccccc2)cnc1 + [H] | 4.851

**C#Cc1cccc(C=C)c1**

- C-C: [C]#C + C=Cc1c[c]ccc1 | 6.052
- C-C: C#Cc1c[c]ccc1 + [CH]=C | 5.029
- C-H: [C]#Cc1cccc(C=C)c1 + [H] | 5.670
- C-H: C#Cc1[c]ccc(C=C)c1 + [H] | 4.956
- C-H: C#Cc1c[c]cc(C=C)c1 + [H] | 4.893
- C-H: C#Cc1cc[c]c(C=C)c1 + [H] | 4.875
- C-H: C#Cc1cccc([C]=C)c1 + [H] | 4.487
- C-H: [CH]=Cc1cccc(C#C)c1 + [H] | 4.810
- C-H: C#Cc1[c]c(C=C)ccc1 + [H] | 4.919

**C=CC1CCC(C2CC2)C(OC(C)=O)C1**

- C-C: [CH]=C + CC(=O)OC1C[CH]CCC1C1CC1 | 4.332
- C-C: C=CC1CC[CH]C(OC(C)=O)C1 + [CH]1CC1 | 4.327
- C-O: C=CC1C[CH]C(C2CC2)CC1 + CC([O])=O | 3.948
- C-O: C=CC1CCC(C2CC2)C([O])C1 + C[C]=O | 4.377
- C-C: C=CC1CCC(C2CC2)C(O[C]=O)C1 + [CH3] | 4.069
- C-H: [CH]=CC1CCC(C2CC2)C(OC(C)=O)C1 + [H] | 4.819
- C-H: C=[C]C1CCC(C2CC2)C(OC(C)=O)C1 + [H] | 4.700
- C-H: C=C[C]1CCC(C2CC2)C(OC(C)=O)C1 + [H] | 3.628
- C-H: C=CC1[CH]CC(C2CC2)C(OC(C)=O)C1 + [H] | 4.333
- C-H: C=CC1C[CH]C(C2CC2)C(OC(C)=O)C1 + [H] | 4.308
- C-H: C=CC1CC[C](C2CC2)C(OC(C)=O)C1 + [H] | 4.251
- C-H: C=CC1CCC([C]2CC2)C(OC(C)=O)C1 + [H] | 4.643
- C-H: C=CC1CCC(C2[CH]C2)C(OC(C)=O)C1 + [H] | 4.720
- C-H: C=CC1CCC(C2CC2)[C](OC(C)=O)C1 + [H] | 4.352
- C-H: [CH2]C(=O)OC1CC(C=C)CCC1C1CC1 + [H] | 4.277
- C-H: C=CC1[CH]C(OC(C)=O)C(C2CC2)CC1 + [H] | 4.392

**NCC(=O)CC(=O)c1ccc(N)cc1**

- C-N: [NH2] + [CH2]C(=O)CC(=O)c1ccc(N)cc1 | 3.458
- C-C: [CH2]N + Nc1ccc(C(=O)C[C]=O)cc1 | 3.393
- C-C: NC[C]=O + [CH2]C(=O)c1ccc(N)cc1 | 3.367
- C-C: [CH2]C(=O)CN + Nc1ccc([C]=O)cc1 | 3.355
- C-C: NCC(=O)C[C]=O + Nc1cc[c]cc1 | 4.414
- C-N: NCC(=O)CC(=O)c1cc[c]cc1 + [NH2] | 4.589
- N-H: [NH]CC(=O)CC(=O)c1ccc(N)cc1 + [H] | 4.338
- C-H: N[CH]C(=O)CC(=O)c1ccc(N)cc1 + [H] | 3.246
- C-H: NCC(=O)[CH]C(=O)c1ccc(N)cc1 + [H] | 3.995
- C-H: NCC(=O)CC(=O)c1[c]cc(N)cc1 + [H] | 4.855
- C-H: NCC(=O)CC(=O)c1c[c]c(N)cc1 + [H] | 4.928
- N-H: [NH]c1ccc(C(=O)CC(=O)CN)cc1 + [H] | 4.025